Geometry and vibrations (calculated, gas phase, Å, at the energy minimum):

**Cc1ccc(C(C)C)nc1, C9H13N**

Harmonic vibrations (cm^-1): 12, 43, 90, 188, 213, 234, 264, 292, 345, 374, 417, 447, 548, 553, 649, 718, 780, 834, 848, 916, 934, 945, 978, 984, 1006, 1049, 1068, 1089, 1139, 1151, 1180, 1245, 1250, 1268, 1324, 1349, 1381, 1396, 1414, 1420, 1424, 1492, 1496, 1500, 1502, 1507, 1515, 1531, 1616, 1651, 3035, 3036, 3040, 3041, 3108, 3110, 3113, 3122, 3126, 3129, 3149, 3171, 3192
Zero-point energy: 526 kJ/mol
Entropy at 298.15 K (vibrations below 60 cm^-1 counted as 60): 416.7 J/(mol K)
Rotational constants (GHz): 3.316, 0.765, 0.719

23
Cc1ccc(C(C)C)nc1
C 1.8944 2.8857 -1.5061
C 1.0516 1.8146 -0.8776
C -0.2710 2.0333 -0.5079
C -1.0074 0.9949 0.0442
C -0.4089 -0.2510 0.2183
C -1.1621 -1.4177 0.8085
C -1.2480 -2.5605 -0.2000
C -0.4961 -1.8870 2.0995
N 0.8650 -0.4731 -0.1268
C 1.5581 0.5356 -0.6539
H 2.9502 2.7289 -1.2932
H 1.7727 2.8927 -2.5897
H 1.6148 3.8704 -1.1359
H -0.7202 3.0084 -0.6486
H -2.0367 1.1433 0.3403
H -2.1732 -1.0731 1.0383
H -1.7925 -3.4041 0.2240
H -0.2448 -2.8913 -0.4653
H -1.7553 -2.2463 -1.1119
H -1.0421 -2.7283 2.5259
H -0.4619 -1.0880 2.8398
H 0.5251 -2.2030 1.8918
H 2.5881 0.3157 -0.9136

**CCc1ccc(C(C)=O)[nH]1, C8H11NO**

Harmonic vibrations (cm^-1): 32, 42, 87, 129, 143, 191, 219, 315, 382, 396, 518, 554, 594, 610, 657, 678, 712, 787, 796, 871, 942, 962, 998, 1022, 1048, 1059, 1077, 1095, 1127, 1245, 1256, 1300, 1342, 1364, 1396, 1417, 1459, 1465, 1477, 1485, 1494, 1506, 1510, 1540, 1615, 1711, 3039, 3043, 3050, 3095, 3122, 3123, 3127, 3166, 3244, 3258, 3648
Zero-point energy: 464 kJ/mol
Entropy at 298.15 K (vibrations below 60 cm^-1 counted as 60): 422.5 J/(mol K)
Rotational constants (GHz): 2.949, 0.779, 0.647

21
CCc1ccc(C(C)=O)[nH]1
C 2.6037 1.9167 -0.1944
C 2.4332 0.5993 0.5609
C 1.1708 -0.1115 0.2097
C 0.9673 -1.3005 -0.4696
C -0.4263 -1.5119 -0.5587
C -1.0422 -0.4437 0.0686
C -2.4348 -0.0957 0.3065
C -3.4898 -1.0264 -0.2284
O -2.7187 0.9259 0.9150
N -0.0532 0.3895 0.5232
H 2.6070 1.7435 -1.2692
H 3.5393 2.4013 0.0797
H 1.7910 2.6068 0.0292
H 3.2644 -0.0675 0.3363
H 2.4615 0.7857 1.6368
H 1.7468 -1.9392 -0.8483
H -0.9277 -2.3442 -1.0219
H -3.3175 -2.0426 0.1235
H -4.4662 -0.6816 0.0959
H -3.4502 -1.0420 -1.3174
H -0.2586 1.2380 1.0225

**C#CCCOCOCCN, C7H13NO2**

Harmonic vibrations (cm^-1): 22, 34, 48, 99, 149, 191, 210, 248, 258, 315, 324, 339, 396, 490, 563, 642, 652, 678, 834, 844, 858, 874, 926, 1007, 1026, 1048, 1096, 1108, 1129, 1149, 1171, 1176, 1223, 1254, 1273, 1285, 1333, 1350, 1369, 1405, 1421, 1444, 1454, 1472, 1508, 1513, 1519, 1530, 1654, 2180, 2995, 3004, 3009, 3021, 3053, 3073, 3078, 3080, 3087, 3101, 3465, 3512, 3598
Zero-point energy: 521 kJ/mol
Entropy at 298.15 K (vibrations below 60 cm^-1 counted as 60): 448.2 J/(mol K)
Rotational constants (GHz): 1.647, 0.817, 0.640

23
C#CCCOCOCCN
C -2.0186 -2.6151 -0.2061
C -1.3968 -2.1785 -1.1411
C -0.6511 -1.6167 -2.2653
C 0.1653 -0.4018 -1.8644
O 1.1851 -0.8387 -0.9844
C 1.9339 0.2140 -0.4520
O 1.1871 1.0787 0.3491
C 0.6217 0.4335 1.4869
C -0.1056 1.4884 2.2801
N -1.1900 2.0399 1.4735
H -2.5674 -3.0015 0.6161
H -1.3489 -1.3267 -3.0520
H 0.0159 -2.3732 -2.6794
H 0.6153 0.0551 -2.7525
H -0.4711 0.3365 -1.3731
H 2.7287 -0.2639 0.1250
H 2.3516 0.8392 -1.2450
H -0.0722 -0.3457 1.1673
H 1.4204 -0.0212 2.0828
H 0.6190 2.2385 2.6159
H -0.5341 1.0177 3.1653
H -0.7959 2.4951 0.6609
H -1.6922 2.7464 1.9925

**C=C[C@@H](CN)S/C=C/c1ccc(C#N)cc1, C13H14N2S**

Harmonic vibrations (cm^-1): 16, 28, 34, 60, 85, 112, 117, 125, 162, 175, 213, 245, 260, 289, 311, 325, 385, 406, 430, 465, 470, 495, 550, 554, 654, 656, 725, 736, 802, 812, 837, 844, 846, 865, 875, 885, 944, 950, 965, 980, 988, 1022, 1037, 1059, 1111, 1122, 1130, 1187, 1196, 1222, 1230, 1248, 1271, 1313, 1313, 1325, 1331, 1349, 1383, 1398, 1440, 1460, 1500, 1545, 1598, 1646, 1656, 1670, 1684, 2277, 3045, 3056, 3100, 3140, 3150, 3155, 3161, 3186, 3194, 3210, 3211, 3238, 3504, 3589
Zero-point energy: 630 kJ/mol
Entropy at 298.15 K (vibrations below 60 cm^-1 counted as 60): 550.0 J/(mol K)
Rotational constants (GHz): 1.421, 0.153, 0.142

30
C=C[C@@H](CN)S/C=C/c1ccc(C#N)cc1
C 0.3616 -0.8739 3.1714
C 0.0982 0.4295 3.0723
C -1.1633 0.9897 2.5097
C -1.8888 1.8901 3.5202
N -2.3678 1.2056 4.7078
S -0.8126 2.0264 1.0468
C -0.1257 0.8403 -0.0268
C -0.1719 0.9622 -1.3623
C 0.4601 0.0477 -2.3129
C 1.3742 -0.9425 -1.9277
C 1.9258 -1.8026 -2.8601
C 1.5816 -1.6841 -4.2100
C 2.1596 -2.5687 -5.1779
N 2.6295 -3.2830 -5.9596
C 0.6828 -0.6966 -4.6128
C 0.1343 0.1576 -3.6693
H 1.2909 -1.2284 3.5931
H -0.3515 -1.6155 2.8351
H 0.8268 1.1607 3.4080
H -1.8326 0.1849 2.1992
H -2.7377 2.3646 3.0283
H -1.2105 2.6883 3.8277
H -3.0645 0.5149 4.4623
H -1.6120 0.7104 5.1628
H 0.3853 0.0154 0.4559
H -0.7286 1.7862 -1.7942
H 1.6690 -1.0345 -0.8922
H 2.6310 -2.5616 -2.5544
H 0.4206 -0.6045 -5.6566
H -0.5638 0.9215 -3.9839

**C=C[C@@H](CN)S/C=C\c1ccc(C#N)cc1, C13H14N2S**

Harmonic vibrations (cm^-1): 16, 28, 51, 60, 75, 104, 108, 145, 172, 216, 224, 246, 256, 291, 342, 386, 397, 409, 422, 452, 507, 547, 560, 621, 654, 656, 693, 709, 756, 785, 815, 844, 847, 853, 876, 889, 952, 954, 974, 985, 987, 1019, 1037, 1046, 1116, 1125, 1137, 1192, 1205, 1211, 1229, 1231, 1242, 1287, 1322, 1323, 1347, 1348, 1397, 1421, 1438, 1463, 1515, 1543, 1596, 1638, 1655, 1655, 1691, 2278, 2989, 3069, 3085, 3140, 3150, 3151, 3170, 3184, 3202, 3210, 3217, 3242, 3508, 3597
Zero-point energy: 631 kJ/mol
Entropy at 298.15 K (vibrations below 60 cm^-1 counted as 60): 545.6 J/(mol K)
Rotational constants (GHz): 1.231, 0.171, 0.161

30
C=C[C@@H](CN)S/C=C\c1ccc(C#N)cc1
C -0.4866 3.0735 3.7200
C -0.2340 2.7412 2.4555
C -1.0381 1.7466 1.6792
C -1.7741 2.4173 0.5220
N -2.8148 3.2847 1.0596
S 0.1117 0.4743 1.0639
C -1.0508 -0.6993 0.5070
C -0.8539 -1.7220 -0.3448
C 0.3591 -2.0988 -1.0644
C 1.6489 -1.7241 -0.6664
C 2.7577 -2.0915 -1.4138
C 2.5994 -2.8500 -2.5739
C 3.7463 -3.2203 -3.3496
N 4.6747 -3.5147 -3.9770
C 1.3227 -3.2539 -2.9727
C 0.2235 -2.8844 -2.2187
H -1.2923 2.6070 4.2707
H 0.1059 3.8171 4.2325
H 0.5764 3.2246 1.9184
H -1.7626 1.2645 2.3371
H -1.0330 2.9257 -0.1065
H -2.2491 1.6527 -0.0926
H -3.3574 3.6936 0.3116
H -2.4020 4.0467 1.5818
H -2.0405 -0.5705 0.9289
H -1.7246 -2.3304 -0.5582
H 1.8000 -1.1646 0.2441
H 3.7488 -1.7985 -1.0994
H 1.2037 -3.8504 -3.8653
H -0.7648 -3.1963 -2.5291

**C=C(CO/C=C\CC#N)c1ccc(OC)cc1, C14H15NO2**

Harmonic vibrations (cm^-1): 25, 38, 55, 62, 82, 90, 122, 147, 170, 190, 207, 257, 269, 292, 334, 358, 368, 420, 425, 459, 471, 521, 546, 565, 615, 647, 680, 699, 740, 753, 758, 825, 828, 849, 918, 933, 936, 940, 955, 961, 974, 974, 1028, 1032, 1071, 1077, 1127, 1143, 1149, 1187, 1195, 1216, 1230, 1264, 1287, 1308, 1318, 1328, 1335, 1353, 1378, 1431, 1442, 1457, 1471, 1484, 1498, 1510, 1524, 1555, 1619, 1661, 1693, 1723, 2294, 3022, 3026, 3051, 3102, 3110, 3117, 3144, 3153, 3160, 3170, 3180, 3204, 3214, 3229, 3236
Zero-point energy: 682 kJ/mol
Entropy at 298.15 K (vibrations below 60 cm^-1 counted as 60): 546.0 J/(mol K)
Rotational constants (GHz): 0.624, 0.398, 0.299

32
C=C(CO/C=C\CC#N)c1ccc(OC)cc1
C -2.7358 -0.6446 -2.3607
C -1.5245 -0.9127 -1.8662
C -0.3886 -1.2952 -2.7730
O 0.6715 -0.3388 -2.6700
C 1.6424 -0.6414 -1.7689
C 2.3006 0.2932 -1.0868
C 1.9582 1.7532 -1.1674
C 1.8441 2.3521 0.1656
N 1.7614 2.8090 1.2246
C -1.1865 -0.7657 -0.4325
C -0.6415 -1.8253 0.3025
C -0.2374 -1.6491 1.6130
C -0.3465 -0.3935 2.2175
O 0.1232 -0.3032 3.4855
C 0.1270 0.9897 4.0724
C -0.9037 0.6666 1.5093
C -1.3191 0.4681 0.1946
H -3.5570 -0.3765 -1.7108
H -2.9297 -0.6978 -3.4236
H -0.7114 -1.2920 -3.8115
H 0.0004 -2.2878 -2.5268
H 1.8773 -1.6952 -1.6655
H 3.1061 -0.0179 -0.4389
H 1.0105 1.8791 -1.6894
H 2.7146 2.3139 -1.7194
H -0.5345 -2.8001 -0.1563
H 0.1841 -2.4630 2.1852
H 0.7055 1.6906 3.4701
H 0.5885 0.8701 5.0465
H -0.8905 1.3638 4.1981
H -0.9846 1.6488 1.9469
H -1.7241 1.3016 -0.3644